# Conformers (computed, isolated molecules, atoms numbered as in the SMILES, hydrogens last, from a machine-learned potential, ±0.4 kJ/mol)

## CC(C)(C)CNC(=O)c1cccc(C(N)=O)c1

conformer: shape | relative energy (kJ/mol)
- 1: C1-C2-C5-N6 60°; C2-C5-N6-C7 101°; C5-N6-C7-O8 1°; N6-C7-C9-C10 -163°; C12-C13-C14-N15 -17° | 0.00
- 2: C1-C2-C5-N6 -61°; C2-C5-N6-C7 -103°; C5-N6-C7-O8 0°; N6-C7-C9-C10 -24°; C12-C13-C14-N15 -164° | 0.25
- 3: C1-C2-C5-N6 -61°; C2-C5-N6-C7 -103°; C5-N6-C7-O8 -3°; N6-C7-C9-C10 160°; C12-C13-C14-N15 -19° | 0.71
- 4: C1-C2-C5-N6 -61°; C2-C5-N6-C7 -99°; C5-N6-C7-O8 -2°; N6-C7-C9-C10 -153°; C12-C13-C14-N15 -157° | 3.63
- 5: C1-C2-C5-N6 61°; C2-C5-N6-C7 -104°; C5-N6-C7-O8 0°; N6-C7-C9-C10 155°; C12-C13-C14-N15 -162° | 5.60

## CNC(=O)[C@H](C)N

- 1: C1-N2-C3-O4 3°; N2-C3-C5-C6 105°; C3-C5-N7-H16 -81° | 0.00
- 2: C1-N2-C3-O4 -3°; N2-C3-C5-C6 140°; C3-C5-N7-H16 -157°; hydrogen bond N2-H···N7 2.13 Å | 1.52
- 3: C1-N2-C3-O4 -3°; N2-C3-C5-C6 -94°; C3-C5-N7-H16 50° | 9.23
- 4: C1-N2-C3-O4 1°; N2-C3-C5-C6 -101°; C3-C5-N7-H16 44° | 11.77
- 5: C1-N2-C3-O4 -2°; N2-C3-C5-C6 -22°; C3-C5-N7-H16 -156° | 13.64

## CS(=O)(=O)[C@H](O)[C@@H](O)CC(F)(F)F

- 1: C1-S2-C5-O6 -50°; S2-C5-O6-H18 -85°; S2-C5-C7-O8 77°; C5-C7-O8-H20 -65°; C5-C7-C9-C10 76°; hydrogen bond O6-H···O8 2.11 Å; hydrogen bond O8-H···O4 2.03 Å | 0.00
- 2: C1-S2-C5-O6 -48°; S2-C5-O6-H18 -87°; S2-C5-C7-O8 78°; C5-C7-O8-H20 -68°; C5-C7-C9-C10 176°; hydrogen bond O6-H···O8 2.08 Å; hydrogen bond O8-H···O4 2.06 Å | 3.56
- 3: C1-S2-C5-O6 -47°; S2-C5-O6-H18 -93°; S2-C5-C7-O8 82°; C5-C7-O8-H20 -68°; C5-C7-C9-C10 -48°; hydrogen bond O6-H···O8 2.06 Å; hydrogen bond O8-H···O4 2.07 Å | 9.09
- 4: C1-S2-C5-O6 67°; S2-C5-O6-H18 49°; S2-C5-C7-O8 73°; C5-C7-O8-H20 50°; C5-C7-C9-C10 74° | 13.50
- 5: C1-S2-C5-O6 -77°; S2-C5-O6-H18 -41°; S2-C5-C7-O8 -73°; C5-C7-O8-H20 65°; C5-C7-C9-C10 163°; hydrogen bond O6-H···O3 2.21 Å; hydrogen bond O8-H···O4 2.08 Å | 15.11

## O=C(F)CCC(=O)C1CC1

- 1: O1-C2-C4-C5 -11°; C2-C4-C5-C6 -69°; C4-C5-C6-O7 -9°; C5-C6-C8-C9 148° | 0.00
- 2: O1-C2-C4-C5 1°; C2-C4-C5-C6 -180°; C4-C5-C6-O7 0°; C5-C6-C8-C9 147° | 2.19
- 3: O1-C2-C4-C5 -152°; C2-C4-C5-C6 58°; C4-C5-C6-O7 -2°; C5-C6-C8-C9 -149° | 5.79
- 4: O1-C2-C4-C5 115°; C2-C4-C5-C6 176°; C4-C5-C6-O7 -3°; C5-C6-C8-C9 -145° | 6.80